Isomers of C8H6N2O5, computed (gas phase, 298.15 K, ±3 kJ/mol)

| isomer | ΔH relative to the lowest isomer listed (kJ/mol) |
| --- | --- |
| O=C(O)c1nnc([C@H](O)c2ccoc2)o1 | 0 |
| O=C(C[N+](=O)[O-])c1ccc([N+](=O)[O-])cc1 | 393 |